**Computed enthalpies of homolysis (isolated molecules, 298.15 K, ±0.5 kcal/mol)**

**O=[N+]([O-])c1nc(C(F)(F)F)cs1**

bond,radicals formed,enthalpy of homolysis (kcal/mol)
C-F,O=[N+]([O-])c1nc([C](F)F)cs1 + [F] (fluorine atom),126.9
C-H,O=[N+]([O-])c1nc(C(F)(F)F)[c]s1 + [H] (hydrogen atom),120.0
C-C,O=[N+]([O-])c1n[c]cs1 + F[C](F)F,109.9
C-N,O=[N+][O-] + FC(F)(F)c1cs[c]n1,64.4

**O=[N+]([O-])c1nc(CO)cs1**

bond,radicals formed,enthalpy of homolysis (kcal/mol)
C-H,O=[N+]([O-])c1nc(CO)[c]s1 + [H] (hydrogen atom),118.9
O-H,[O]Cc1csc([N+](=O)[O-])n1 + [H] (hydrogen atom),105.6
C-C,O=[N+]([O-])c1n[c]cs1 + [CH2]O,103.9
C-O,[CH2]c1csc([N+](=O)[O-])n1 + [OH] (hydroxyl radical),83.0
C-H,O=[N+]([O-])c1nc([CH]O)cs1 + [H] (hydrogen atom),82.4
C-N,O=[N+][O-] + OCc1cs[c]n1,65.6

**O=[N+]([O-])c1nccs1**

bond,radicals formed,enthalpy of homolysis (kcal/mol)
C-H,O=[N+]([O-])c1nc[c]s1 + [H] (hydrogen atom),118.5
C-H,O=[N+]([O-])c1n[c]cs1 + [H] (hydrogen atom),115.5
C-N,O=[N+][O-] + [c]1nccs1,65.4

**OCc1csc(-c2ccccc2)n1**

bond,radicals formed,enthalpy of homolysis (kcal/mol)
C-C,OCc1cs[c]n1 + [c]1ccccc1 (phenyl radical),119.7
C-H,OCc1[c]sc(-c2ccccc2)n1 + [H] (hydrogen atom),118.8
C-H,OCc1csc(-c2cc[c]cc2)n1 + [H] (hydrogen atom),113.1
C-H,OCc1csc(-c2c[c]ccc2)n1 + [H] (hydrogen atom),112.9
C-H,OCc1csc(-c2[c]cccc2)n1 + [H] (hydrogen atom),112.5
O-H,[O]Cc1csc(-c2ccccc2)n1 + [H] (hydrogen atom),105.4
C-C,[CH2]O + [c]1csc(-c2ccccc2)n1,102.9
C-O,[OH] (hydroxyl radical) + [CH2]c1csc(-c2ccccc2)n1,82.4
C-H,O[CH]c1csc(-c2ccccc2)n1 + [H] (hydrogen atom),81.9

**OCc1csc(Cl)n1**

bond,radicals formed,enthalpy of homolysis (kcal/mol)
C-H,OCc1[c]sc(Cl)n1 + [H] (hydrogen atom),118.7
O-H,[O]Cc1csc(Cl)n1 + [H] (hydrogen atom),105.5
C-C,[CH2]O + Clc1n[c]cs1,103.4
C-Cl,OCc1cs[c]n1 + [Cl] (chlorine atom),93.3
C-O,[OH] (hydroxyl radical) + [CH2]c1csc(Cl)n1,82.1
C-H,O[CH]c1csc(Cl)n1 + [H] (hydrogen atom),81.6

**OCc1csc(S)n1**

bond,radicals formed,enthalpy of homolysis (kcal/mol)
C-H,OCc1[c]sc(S)n1 + [H] (hydrogen atom),119.0
O-H,[O]Cc1csc(S)n1 + [H] (hydrogen atom),105.4
C-C,[CH2]O + Sc1n[c]cs1,103.1
C-S,OCc1cs[c]n1 + [SH] (sulfanyl radical),86.9
C-O,[OH] (hydroxyl radical) + [CH2]c1csc(S)n1,81.8
C-H,O[CH]c1csc(S)n1 + [H] (hydrogen atom),81.6
S-H,OCc1csc([S])n1 + [H] (hydrogen atom),79.2

**OCc1cscn1**

bond,radicals formed,enthalpy of homolysis (kcal/mol)
C-H,OCc1[c]scn1 + [H] (hydrogen atom),119.1
C-H,OCc1cs[c]n1 + [H] (hydrogen atom),111.9
O-H,[O]Cc1cscn1 + [H] (hydrogen atom),105.5
C-C,[CH2]O + [c]1cscn1,103.0
C-O,[OH] (hydroxyl radical) + [CH2]c1cscn1,82.7
C-H,O[CH]c1cscn1 + [H] (hydrogen atom),82.0

**OCc1nc(-c2ccccc2)cs1**

bond,radicals formed,enthalpy of homolysis (kcal/mol)
C-C,OCc1n[c]cs1 + [c]1ccccc1 (phenyl radical),121.8
C-H,OCc1nc(-c2ccccc2)[c]s1 + [H] (hydrogen atom),118.0
C-H,OCc1nc(-c2cc[c]cc2)cs1 + [H] (hydrogen atom),113.0
C-H,OCc1nc(-c2c[c]ccc2)cs1 + [H] (hydrogen atom),112.7
C-H,OCc1nc(-c2[c]cccc2)cs1 + [H] (hydrogen atom),112.0
O-H,[O]Cc1nc(-c2ccccc2)cs1 + [H] (hydrogen atom),105.9
C-C,[CH2]O + [c]1nc(-c2ccccc2)cs1,100.3
C-O,[OH] (hydroxyl radical) + [CH2]c1nc(-c2ccccc2)cs1,80.5
C-H,O[CH]c1nc(-c2ccccc2)cs1 + [H] (hydrogen atom),79.1